Proton affinity by substituent (calculated, gas phase, 298.15 K, from a machine-learned potential, ±2 kJ/mol)

substituent: molecule; product; proton affinity (kJ/mol)
- trifluoromethyl: O=C(NCC(F)(F)F)OCC1CC1; O=C(NCC(F)(F)F)[OH+]CC1CC1; 755.3
- bromo: O=C(NCBr)OCC1CC1; O=C(NCBr)[OH+]CC1CC1; 757.6
- methyl: CCNC(=O)OCC1CC1; CCNC(=O)[OH+]CC1CC1; 789.5
- ethyl: CCCNC(=O)OCC1CC1; CCCNC(=O)[OH+]CC1CC1; 791.6
- isopropyl: CC(C)CNC(=O)OCC1CC1; CC(C)CNC(=O)[OH+]CC1CC1; 792.3
- benzyl: O=C(NCCc1ccccc1)OCC1CC1; O=C(NCCc1ccccc1)[OH+]CC1CC1; 795.6
- hydroxy: O=C(NCO)OCC1CC1; O=C(NCO)[OH+]CC1CC1; 796.1
- hydroxymethyl: O=C(NCCO)OCC1CC1; O=C(NCCO)[OH+]CC1CC1; 840.3